Proton affinities (computed, gas phase, 298.15 K, machine-learned potential, ±0.5 kcal/mol):

C=CCCC(O)OC

{"ion_formed": "C=CCCC(O)[OH+]C", "atom": "O", "proton_affinity_kcal_per_mol": 202.5}

CC#CC(O)CC(=O)O

{"ion_formed": "CC#CC(O)CC(O)=[OH+]", "atom": "O", "proton_affinity_kcal_per_mol": 205.2}